## Isomers (calculated, gas phase, 298.15 K)

### C3H5FO2S (±1.4 kJ/mol)

isomer	enthalpy above the lowest of these (kJ/mol)
O=C(CO)SCF	0.0
C[S@@](=O)CC(=O)F	15.0

### C9H16OS (±0.9 kJ/mol)

isomer	enthalpy above the lowest of these (kJ/mol)
C1C[C@@H]2CCSC[C@H]2CCO1	0.0
C1C[C@@H]2CCSC[C@@H]2CCO1	7.0

### C15H15ClO (±3 kJ/mol)

isomer	enthalpy above the lowest of these (kJ/mol)
O[C@@H](Cc1ccccc1)Cc1ccc(Cl)cc1	0.0
OC[C@@H](Cc1ccc(Cl)cc1)c1ccccc1	13.5
OCC[C@@H](c1ccccc1)c1ccc(Cl)cc1	19.6
Cl[C@@H](CCc1ccccc1)Oc1ccccc1	21.2
CC(C)c1c(Cl)cccc1Oc1ccccc1	33.4
COc1ccc(CCc2ccc(Cl)cc2)cc1	39.7
Clc1ccc([C@@H]2CC[C@H](c3ccco3)C2)cc1	60.9
C#CC[C@@H](C=C)OC/C=C/c1ccc(Cl)cc1	332.7

### C9H13N5OS (±3 kJ/mol)

isomer	enthalpy above the lowest of these (kJ/mol)
CSc1cnc2c(n1)[C@@H](C(N)=O)[C@H](NN)C2	0.0
O=C(N[C@@]12CCCS[C@@H]1CC2)c1nn[nH]n1	96.5
CN(C)[C@@]1(O)CCCN1C#Cc1nnns1	306.1
O/N=C\[C@@H]1CNCC[C@@H]1Sc1ccnnn1	323.1